Computed bonds broken and formed (gas phase, 298.15 K, bond dissociation enthalpies in kJ/mol, machine-learned potential, ±2 kJ/mol)

C#CC1COC(Br)C1 + methane, C → CC1COC(Br)C1 + acetylene, C#C
Broken: C-C in C#CC1COC(Br)C1 512, C-H in methane, C 438
Formed: C-C in CC1COC(Br)C1 369, C-H in acetylene, C#C 557
ΔH = 950 - 926 = 24 kJ/mol

C#CC1COC(C#N)C1 + hydrogen bromide, Br → C#CC1COC(Br)C1 + hydrogen cyanide, C#N
Broken: C-C in C#CC1COC(C#N)C1 468, Br-H in hydrogen bromide, Br 365
Formed: C-Br in C#CC1COC(Br)C1 289, C-H in hydrogen cyanide, C#N 528
ΔH = 833 - 817 = 16 kJ/mol